Bonds broken and formed (computed, gas phase, 298.15 K, bond dissociation enthalpies in kcal/mol, machine-learned potential, ±0.6 kcal/mol)

CCCC(N)(O)c1cccs1 + OO (hydrogen peroxide) → O (water) + NC(O)(CCCO)c1cccs1; broken H-C in CCCC(N)(O)c1cccs1 101.4, O-O in OO (hydrogen peroxide) 50.1; formed H-O in O (water) 118.6, C-O in NC(O)(CCCO)c1cccs1 96.1; ΔH 151.5 - 214.7 = -63.2 kcal/mol

O=Cc1cnc(Br)cn1 + ClCl (chlorine) → Cl (hydrogen chloride) + O=Cc1ncc(Br)nc1Cl; broken H-C in O=Cc1cnc(Br)cn1 110.1, Cl-Cl in ClCl (chlorine) 57.8; formed H-Cl in Cl (hydrogen chloride) 103.0, C-Cl in O=Cc1ncc(Br)nc1Cl 90.4; ΔH 167.9 - 193.4 = -25.5 kcal/mol

O=C(CCc1ccccc1)OCBr + OO (hydrogen peroxide) → O (water) + O=C(OCBr)C(O)Cc1ccccc1; broken H-C in O=C(CCc1ccccc1)OCBr 93.9, O-O in OO (hydrogen peroxide) 50.1; formed H-O in O (water) 118.6, C-O in O=C(OCBr)C(O)Cc1ccccc1 89.7; ΔH 144.0 - 208.3 = -64.3 kcal/mol

C=C(C)CC(C)OC(=O)CC1CCC1 + Cl (hydrogen chloride) → CC(Cl)OC(=O)CC1CCC1 + C=C(C)C (isobutene); broken C-C in C=C(C)CC(C)OC(=O)CC1CCC1 76.5, Cl-H in Cl (hydrogen chloride) 103.0; formed C-Cl in CC(Cl)OC(=O)CC1CCC1 83.4, C-H in C=C(C)C (isobutene) 89.0; ΔH 179.5 - 172.4 = 7.1 kcal/mol

C=CCOC(C=C)C(=O)O + ClCl (chlorine) → Cl (hydrogen chloride) + C=CC(Cl)OC(C=C)C(=O)O; broken H-C in C=CCOC(C=C)C(=O)O 81.6, Cl-Cl in ClCl (chlorine) 57.8; formed H-Cl in Cl (hydrogen chloride) 103.0, C-Cl in C=CC(Cl)OC(C=C)C(=O)O 69.4; ΔH 139.4 - 172.4 = -33.0 kcal/mol